Vibrations, calculated (gas phase, harmonic)

**COC(=O)[C@]1([C@@H](C)c2cocn2)c2cc(O)[nH]c2CC[C@H]1CCO, C17H22N2O5**

Harmonic vibrations (cm^-1): 30, 35, 46, 51, 70, 85, 96, 106, 128, 137, 157, 168, 182, 189, 214, 217, 233, 239, 250, 259, 282, 291, 297, 312, 317, 348, 359, 369, 404, 430, 435, 472, 500, 551, 589, 624, 641, 653, 667, 688, 722, 729, 740, 749, 776, 787, 803, 816, 855, 872, 902, 930, 931, 957, 975, 999, 1010, 1023, 1037, 1046, 1055, 1076, 1090, 1093, 1109, 1115, 1134, 1147, 1160, 1166, 1174, 1181, 1183, 1195, 1213, 1216, 1226, 1241, 1251, 1273, 1278, 1287, 1322, 1329, 1340, 1348, 1353, 1376, 1384, 1392, 1400, 1410, 1414, 1428, 1475, 1485, 1492, 1496, 1501, 1504, 1505, 1514, 1516, 1521, 1545, 1553, 1600, 1620, 1656, 1757, 3006, 3013, 3033, 3043, 3051, 3062, 3063, 3072, 3077, 3079, 3083, 3110, 3117, 3139, 3143, 3178, 3258, 3280, 3310, 3682, 3824, 3866
Zero-point energy: 239.3 kcal/mol
Entropy at 298.15 K (vibrations below 60 cm^-1 counted as 60): 665.7 J/(mol K)
Rotational constants (GHz): 0.333, 0.200, 0.169

**CN(C)c1ccc(OC(F)(F)F)[nH]1, C7H9F3N2O**

Harmonic vibrations (cm^-1): 22, 43, 58, 95, 150, 185, 227, 265, 294, 314, 351, 383, 398, 435, 460, 526, 549, 616, 622, 637, 679, 712, 765, 781, 830, 907, 937, 1013, 1031, 1058, 1076, 1124, 1180, 1186, 1222, 1228, 1256, 1273, 1281, 1302, 1339, 1444, 1455, 1473, 1476, 1491, 1504, 1508, 1519, 1591, 1644, 2972, 2981, 3091, 3093, 3138, 3142, 3264, 3278, 3680
Zero-point energy: 103.7 kcal/mol
Entropy at 298.15 K (vibrations below 60 cm^-1 counted as 60): 463.3 J/(mol K)
Rotational constants (GHz): 2.051, 0.396, 0.364

**CN(C)CC(=O)NCc1ccc([N+](=O)[O-])cc1, C11H15N3O3**

Harmonic vibrations (cm^-1): 14, 20, 46, 59, 79, 94, 98, 161, 188, 231, 258, 262, 279, 310, 348, 368, 394, 399, 418, 427, 494, 524, 536, 588, 639, 644, 673, 687, 717, 769, 817, 858, 859, 872, 888, 892, 985, 1006, 1011, 1032, 1037, 1070, 1074, 1113, 1123, 1124, 1133, 1178, 1198, 1208, 1235, 1252, 1287, 1304, 1310, 1338, 1350, 1379, 1386, 1391, 1446, 1451, 1467, 1482, 1488, 1494, 1507, 1509, 1520, 1534, 1557, 1586, 1650, 1655, 1745, 2962, 2966, 2994, 3068, 3079, 3080, 3083, 3124, 3125, 3130, 3183, 3192, 3234, 3234, 3579
Zero-point energy: 163.8 kcal/mol
Entropy at 298.15 K (vibrations below 60 cm^-1 counted as 60): 544.1 J/(mol K)
Rotational constants (GHz): 0.885, 0.207, 0.195

**OC[C@H](Br)CCl, C3H6BrClO**

Harmonic vibrations (cm^-1): 84, 142, 185, 235, 251, 323, 385, 576, 659, 761, 876, 939, 990, 1091, 1132, 1176, 1209, 1244, 1309, 1363, 1405, 1424, 1484, 1504, 3045, 3111, 3112, 3123, 3182, 3806
Zero-point energy: 57.4 kcal/mol
Entropy at 298.15 K (vibrations below 60 cm^-1 counted as 60): 365.1 J/(mol K)
Rotational constants (GHz): 3.007, 0.946, 0.775

**O=N[C@H](CC(F)F)c1ccc(C(F)(F)F)cc1, C10H8F5NO**

Harmonic vibrations (cm^-1): 6, 25, 38, 50, 54, 89, 108, 140, 195, 222, 266, 288, 323, 381, 399, 409, 432, 465, 506, 514, 547, 586, 592, 616, 644, 673, 759, 767, 823, 846, 858, 897, 961, 983, 994, 1030, 1038, 1092, 1105, 1122, 1138, 1156, 1182, 1207, 1210, 1224, 1234, 1275, 1326, 1342, 1347, 1358, 1382, 1407, 1444, 1453, 1484, 1558, 1599, 1630, 1669, 3065, 3087, 3104, 3126, 3190, 3194, 3214, 3215
Zero-point energy: 108.2 kcal/mol
Entropy at 298.15 K (vibrations below 60 cm^-1 counted as 60): 533.2 J/(mol K)
Rotational constants (GHz): 0.771, 0.218, 0.194